A relaxed molecule: computed positions (Å); atoms in the order of the SMILES, hydrogens last

atom x y z
C1 2.83 -0.04 2.04
C2 2.16 0.33 0.74
O3 2.78 0.43 -0.30
C4 0.67 0.59 0.81
C5 -0.01 0.69 -0.56
C6 -1.41 1.21 -0.39
C7 -2.50 0.51 -0.70
C8 -2.43 -0.86 -1.27
Br9 -3.23 -2.13 0.05
C10 -1.06 -1.32 -1.59
C11 0.03 -0.62 -1.28
H12 3.91 -0.06 1.91
H13 2.48 -1.02 2.35
H14 2.56 0.67 2.82
H15 0.19 -0.19 1.41
H16 0.54 1.53 1.37
H17 0.57 1.42 -1.14
H18 -1.51 2.20 0.02
H19 -3.48 0.93 -0.54
H20 -3.11 -0.98 -2.12
H21 -0.97 -2.28 -2.09
H22 1.01 -1.00 -1.54

SMILES: CC(=O)C[C@@H]1C=C[C@H](Br)C=C1